Bond lengths and angles (calculated, isolated molecules, atoms numbered as in the SMILES, hydrogens last)

CSc1cc2ccc(C)cc2o1:

bond     length (Å)
C1-S2    1.809
S2-C3    1.733
C3:C4    1.357
C4:C5    1.438
C5:C6    1.399
C6:C7    1.384
C7:C8    1.409
C8-C9    1.503
C8:C10   1.390
C10:C11  1.386
C11:O12  1.364
O12:C3   1.379
C11:C5   1.395

angle       value (degrees)
C1-S2-C3    99.7
S2-C3-C4    130.5
S2-C3-O12   117.6
C4-C3-O12   111.7
C3-C4-C5    106.2
C4-C5-C6    136.0
C4-C5-C11   105.5
C6-C5-C11   118.6
C5-C6-C7    118.4
C6-C7-C8    122.2
C7-C8-C9    119.7
C7-C8-C10   119.8
C9-C8-C10   120.6
C8-C10-C11  117.2

CCNC(=O)[C@@H](N)NC(C)=O:

bond    length (Å)
C1-C2   1.520
C2-N3   1.450
N3-C4   1.341
C4=O5   1.224
C4-C6   1.531
C6-N7   1.448
C6-N8   1.445
N8-C9   1.358
C9-C10  1.507
C9=O11  1.222

angle       value (degrees)
C1-C2-N3    112.4
C2-N3-C4    121.7
N3-C4-O5    124.5
N3-C4-C6    114.1
O5-C4-C6    121.3
C4-C6-N7    111.1
C4-C6-N8    106.7
N7-C6-N8    115.5
C6-N8-C9    119.6
N8-C9-C10   116.0
N8-C9-O11   121.7
C10-C9-O11  122.3